Heats of reaction (computed, gas phase, 298.15 K, ±0.5 kcal/mol):

| reaction | ΔH (kcal/mol) | Gibbs energy of reaction (kcal/mol) | log10 K |
| --- | --- | --- | --- |
| chloromethane (CCl) + CSC(C)=O ⇌ CSC(=O)CCl + methane (C) | 1.3 | 2.9 | -2.2 |